Enthalpies of isomers, calculated (isolated molecules, 298.15 K):

C7H13NO (±0.008 eV):

| isomer | ΔH relative to the lowest isomer listed (eV) |
| --- | --- |
| C=CC[C@H]1N[C@H]1CCO | 0.036 |
| C=CC[C@H]1N[C@@H]1CCO | 0.000 |

C11H18O2 (±0.01 eV):

| isomer | ΔH relative to the lowest isomer listed (eV) |
| --- | --- |
| COC(=O)[C@@H]1CC[C@H](C2CC2)CC1 | 0.024 |
| COC(=O)[C@@H]1CC[C@@H](C2CC2)CC1 | 0.000 |

C9H12O (±0.02 eV):

| isomer | ΔH relative to the lowest isomer listed (eV) |
| --- | --- |
| CC#CC(=C=O)CC(C)C | 2.407 |
| CCOc1ccccc1C | 0.289 |
| C[C@H](O)Cc1ccccc1 | 0.010 |
| Cc1ccc([C@H](C)O)cc1 | 0.000 |

C10H12N2O2 (±0.01 eV):

| isomer | ΔH relative to the lowest isomer listed (eV) |
| --- | --- |
| NCc1cccc(/C=C\C[N+](=O)[O-])c1 | 0.039 |
| NCc1cccc(/C=C/C[N+](=O)[O-])c1 | 0.000 |

C15H13NO2 (±0.012 eV):

| isomer | ΔH relative to the lowest isomer listed (eV) |
| --- | --- |
| CC(=O)Oc1cccc(/C=C\c2ccncc2)c1 | 0.088 |
| CC(=O)Oc1cccc(/C=C/c2ccncc2)c1 | 0.000 |

C11H9NO2S2 (±0.011 eV):

| isomer | ΔH relative to the lowest isomer listed (eV) |
| --- | --- |
| O=C(Cc1cccs1)O/N=C\c1cccs1 | 0.002 |
| O=C(Cc1cccs1)O/N=C/c1cccs1 | 0.000 |